Geometry and vibrations, computed (gas phase, Å, at the energy minimum):

**C#Cc1cccc(C(=O)CC=O)c1, C11H8O2**

21
C#Cc1cccc(C(=O)CC=O)c1 C11H8O2
C 1.298 -0.231 3.213
H 0.549 1.624 2.480
H 1.369 0.050 -1.729
H 2.184 -0.887 3.228
C -2.081 -0.203 -0.008
C 1.535 0.538 0.865
C 1.409 0.981 2.317
H -2.851 -0.668 -1.958
H -0.464 -0.907 -5.654
C -0.542 -0.742 -4.608
C -1.977 -0.423 -1.372
O 0.318 -0.494 3.865
O 2.631 0.427 0.358
H 2.333 1.506 2.557
C 0.399 -0.018 -1.259
C -0.732 -0.330 -2.010
C 0.290 0.215 0.112
C -0.953 0.123 0.739
H -1.048 0.280 1.804
H -3.042 -0.285 0.479
C -0.627 -0.554 -3.419

Frequencies (harmonic, cm-1): 32, 59, 79, 115, 127, 153, 210, 237, 348, 360, 416, 449, 483, 491, 539, 558, 604, 634, 665, 696, 702, 731, 818, 838, 899, 945, 951, 986, 1007, 1014, 1061, 1088, 1122, 1163, 1195, 1220, 1268, 1301, 1317, 1346, 1413, 1457, 1476, 1515, 1625, 1645, 1732, 1779, 2169, 2958, 3077, 3151, 3194, 3205, 3213, 3215, 3462
Zero-point energy: 97.9 kcal/mol
Entropy at 298.15 K (vibrations below 60 cm^-1 counted as 60): 453.2 J/(mol K)
Rotational constants (GHz): 1.741, 0.452, 0.373

**FC(F)/C=C\[C@H]1C[C@H]1F, C6H7F3**

16
FC(F)/C=C\[C@H]1C[C@H]1F C6H7F3
H -1.008 0.262 1.432
F -2.178 -1.730 0.516
C -1.015 -1.909 -0.180
H 0.109 -1.989 1.684
H -0.332 2.457 1.052
H 0.540 -0.662 -1.089
C 0.902 2.246 -0.696
H -1.178 -2.473 -1.085
H 1.845 2.632 -0.306
F 1.204 1.346 -1.668
C 0.222 -2.066 0.613
C -0.025 -0.782 -0.182
F 0.269 3.288 -1.308
H 0.987 -2.744 0.266
C 0.018 1.693 0.369
C -0.359 0.430 0.581

Frequencies (harmonic, cm-1): 5, 39, 155, 174, 219, 297, 370, 459, 466, 538, 662, 729, 757, 779, 844, 887, 966, 1002, 1008, 1037, 1062, 1080, 1130, 1137, 1178, 1196, 1242, 1296, 1344, 1383, 1403, 1423, 1473, 1493, 1727, 3080, 3152, 3164, 3186, 3202, 3241, 3252
Zero-point energy: 76.1 kcal/mol
Entropy at 298.15 K (vibrations below 60 cm^-1 counted as 60): 388.8 J/(mol K)
Rotational constants (GHz): 3.703, 0.752, 0.703